# Electron affinities of radicals (calculated, isolated molecules, 298.15 K, ±0.02 eV)

radical	anion	electron affinity (eV)
[CH2]C(=O)CCC(C)OC(C)=O	[CH2-]C(=O)CCC(C)OC(C)=O	2.081
CC(=O)[CH]CC(C)OC(C)=O	CC(=O)[CH-]CC(C)OC(C)=O	1.907
[CH2]C(=O)OC(C)CCC(C)=O	[CH2-]C(=O)OC(C)CCC(C)=O	2.099
[CH2]C(=O)Nc1nnon1	[CH2-]C(=O)Nc1nnon1	2.448
[C]#CC1CC(OC)CCC1=O	[C-]#CC1CC(OC)CCC1=O	3.228
C#C[C]1CC(OC)CCC1=O	C#C[C-]1CC(OC)CCC1=O	2.058
C#CC1CC(OC)C[CH]C1=O	C#CC1CC(OC)C[CH-]C1=O	1.945
CC[N]C(=O)OCNC(C)=O	CC[N-]C(=O)OCNC(C)=O	3.026
CCNC(=O)OC[N]C(C)=O	CCNC(=O)OC[N-]C(C)=O	2.922
[CH2]C(=O)NCOC(=O)NCC	[CH2-]C(=O)NCOC(=O)NCC	1.770
FC(F)(F)c1ccc2c(c1)[N]C=C2Cl	FC(F)(F)c1ccc2c(Cl)c[n-]c2c1	3.090
O=C([N]C1CCCCC1)NC1CCNC1	O=C([N-]C1CCCCC1)NC1CCNC1	2.535
O=C([N]C1CCNC1)NC1CCCCC1	O=C([N-]C1CCNC1)NC1CCCCC1	2.610
CC(C)(C)COC(=O)[N]CN	CC(C)(C)COC(=O)[N-]CN	2.862
CC(C)(C)COC(=O)NC[NH]	CC(C)(C)COC(=O)NC[NH-]	1.446
[CH2]C(=O)ONCC#N	[CH2-]C(=O)ONCC#N	2.445
CC(=O)O[N]CC#N	CC(=O)O[N-]CC#N	2.032
[NH]CC1CCC(=O)C(CO)C1	[NH-]CC1CCC(=O)C(CO)C1	1.146
NCC1C[CH]C(=O)C(CO)C1	NCC1C[CH-]C(=O)C(CO)C1	2.088
NCC1CCC(=O)[C](CO)C1	NCC1CCC(=O)[C-](CO)C1	2.087
NCC1CCC(=O)C(C[O])C1	NCC1CCC(=O)C(C[O-])C1	2.368
[CH2]C(=O)OC(O)CC(=O)Cc1ccc(Cl)cc1	[CH2-]C(=O)OC(O)CC(=O)Cc1ccc(Cl)cc1	2.599
CC(=O)OC(O)[CH]C(=O)Cc1ccc(Cl)cc1	CC(=O)OC(O)[CH-]C(=O)Cc1ccc(Cl)cc1	2.997
CC(=O)OC(O)CC(=O)[CH]c1ccc(Cl)cc1	CC(=O)OC(O)CC(=O)[CH-]c1ccc(Cl)cc1	2.568
COC(CC[N]C(C)=O)COC(C)=O	COC(CC[N-]C(C)=O)COC(C)=O	2.887
[CH2]C(=O)NCCC(COC(C)=O)OC	[CH2-]C(=O)NCCC(COC(C)=O)OC	1.784
[CH2]C(=O)OCC(CCNC(C)=O)OC	[CH2-]C(=O)OCC(CCNC(C)=O)OC	2.442